# Bonds broken and formed, computed (gas phase, 298.15 K, bond dissociation enthalpies in kcal/mol, ±0.5 kcal/mol)

O=C(O)c1ccc(F)o1 + methane (C) → COC(=O)c1ccc(F)o1 + hydrogen ([H][H]): ΔH 22.2 kcal/mol
  broken: O-H in O=C(O)c1ccc(F)o1 110.8, C-H in methane (C) 104.7
  formed: O-C in COC(=O)c1ccc(F)o1 89.2, H-H in hydrogen ([H][H]) 104.1

O=Cc1ccc(C=O)o1 + ammonia (N) → Nc1ccc(C=O)o1 + formaldehyde (C=O): ΔH 10.8 kcal/mol
  broken: C-C in O=Cc1ccc(C=O)o1 104.9, N-H in ammonia (N) 107.2
  formed: C-N in Nc1ccc(C=O)o1 113.2, C-H in formaldehyde (C=O) 88.1

O=Cc1ccc(Cl)o1 + ammonia (N) → Nc1ccc(Cl)o1 + formaldehyde (C=O): ΔH 14.5 kcal/mol
  broken: C-C in O=Cc1ccc(Cl)o1 106.8, N-H in ammonia (N) 107.2
  formed: C-N in Nc1ccc(Cl)o1 111.4, C-H in formaldehyde (C=O) 88.1